## Conformers, calculated (isolated molecules, atoms numbered as in the SMILES, hydrogens last, ±0.1 kcal/mol)

### CN(C)[C@@H](N)CCC(=O)O

conformer	shape	energy above the lowest (kcal/mol)
1	C1-N2-C4-N5 69°; N2-C4-N5-H18 -53°; N2-C4-C6-C7 177°; C4-C6-C7-C8 82°; C6-C7-C8-O9 26°	0.00
2	C1-N2-C4-N5 75°; N2-C4-N5-H18 67°; N2-C4-C6-C7 65°; C4-C6-C7-C8 -91°; C6-C7-C8-O9 -124°; hydrogen bond O10-H···N2 1.73 Å	0.09
3	C1-N2-C4-N5 68°; N2-C4-N5-H18 -59°; N2-C4-C6-C7 44°; C4-C6-C7-C8 62°; C6-C7-C8-O9 11°	0.23
4	C1-N2-C4-N5 -70°; N2-C4-N5-H18 -43°; N2-C4-C6-C7 176°; C4-C6-C7-C8 82°; C6-C7-C8-O9 28°	0.47
5	C1-N2-C4-N5 -72°; N2-C4-N5-H18 -49°; N2-C4-C6-C7 164°; C4-C6-C7-C8 -73°; C6-C7-C8-O9 -7°	0.65

### N[C@@H](C(=O)OCC(=O)O)[N+](=O)[O-]

conformer	shape	energy above the lowest (kcal/mol)
1	H13-N1-C2-C3 -48°; N1-C2-C3-O4 44°; C2-C3-O5-C6 -179°; C3-O5-C6-C7 -73°; O5-C6-C7-O8 171°	0.00
2	H13-N1-C2-C3 -46°; N1-C2-C3-O4 23°; C2-C3-O5-C6 -171°; C3-O5-C6-C7 71°; O5-C6-C7-O8 -1°	0.01
3	H13-N1-C2-C3 -48°; N1-C2-C3-O4 7°; C2-C3-O5-C6 180°; C3-O5-C6-C7 -76°; O5-C6-C7-O8 -2°	0.15
4	H13-N1-C2-C3 -51°; N1-C2-C3-O4 48°; C2-C3-O5-C6 179°; C3-O5-C6-C7 73°; O5-C6-C7-O8 3°	0.27
5	H13-N1-C2-C3 -47°; N1-C2-C3-O4 38°; C2-C3-O5-C6 -176°; C3-O5-C6-C7 93°; O5-C6-C7-O8 177°; hydrogen bond O9-H···O11 2.01 Å	0.60

### C[Si](C)(C)[C@@H](Cc1ccc(C#N)cc1)N=O

conformer	shape	energy above the lowest (kcal/mol)
1	C1-Si2-C5-C6 62°; Si2-C5-C6-C7 -168°; C5-C6-C7-C8 -99°; Si2-C5-N15-O16 -106°	0.00
2	C1-Si2-C5-C6 -45°; Si2-C5-C6-C7 -67°; C5-C6-C7-C8 117°; Si2-C5-N15-O16 -109°	0.07
3	C1-Si2-C5-C6 -173°; Si2-C5-C6-C7 -169°; C5-C6-C7-C8 96°; Si2-C5-N15-O16 95°	0.53
4	C1-Si2-C5-C6 -165°; Si2-C5-C6-C7 -62°; C5-C6-C7-C8 116°; Si2-C5-N15-O16 97°	1.08

### CN(c1ccc2cccnc2n1)c1noc(NO)n1

conformer	shape	energy above the lowest (kcal/mol)
1	C1-N2-C3-C4 -175°; C1-N2-C13-N14 -170°; O15-C16-N17-O18 38°; C16-N17-O18-H29 -114°	0.00
2	C1-N2-C3-C4 163°; C1-N2-C13-N14 -9°; O15-C16-N17-O18 36°; C16-N17-O18-H29 -113°	0.45
3	C1-N2-C3-C4 175°; C1-N2-C13-N14 169°; O15-C16-N17-O18 -154°; C16-N17-O18-H29 -106°	0.62
4	C1-N2-C3-C4 -169°; C1-N2-C13-N14 12°; O15-C16-N17-O18 -153°; C16-N17-O18-H29 -111°	1.46

### CP(C)c1cc(SCOB(O)c2cc(NO)no2)c[nH]1

conformer	shape	energy above the lowest (kcal/mol)
1	C1-P2-C4-C5 -58°; C5-C6-S7-C8 -87°; C6-S7-C8-O9 60°; S7-C8-O9-B10 -101°; C8-O9-B10-O11 -12°	0.00
2	C1-P2-C4-C5 -54°; C5-C6-S7-C8 88°; C6-S7-C8-O9 57°; S7-C8-O9-B10 45°; C8-O9-B10-O11 -5°	2.49
3	C1-P2-C4-C5 -77°; C5-C6-S7-C8 -92°; C6-S7-C8-O9 79°; S7-C8-O9-B10 -92°; C8-O9-B10-O11 173°	3.53
4	C1-P2-C4-C5 -60°; C5-C6-S7-C8 74°; C6-S7-C8-O9 70°; S7-C8-O9-B10 -98°; C8-O9-B10-O11 7°	3.90
5	C1-P2-C4-C5 124°; C5-C6-S7-C8 -89°; C6-S7-C8-O9 53°; S7-C8-O9-B10 48°; C8-O9-B10-O11 -4°; hydrogen bond O16-H···N17 2.08 Å	5.54

### CC(=O)C/C=C/C=C/C=C/S(C)(=O)=O

conformer	shape	energy above the lowest (kcal/mol)
1	C1-C2-C4-C5 167°; C2-C4-C5-C6 -131°; C5-C6-C7-C8 179°; C7-C8-C9-C10 179°; C9-C10-S11-C12 -112°	0.00
2	C1-C2-C4-C5 -173°; C2-C4-C5-C6 127°; C5-C6-C7-C8 179°; C7-C8-C9-C10 -180°; C9-C10-S11-C12 111°	0.01
3	C1-C2-C4-C5 171°; C2-C4-C5-C6 -133°; C5-C6-C7-C8 179°; C7-C8-C9-C10 180°; C9-C10-S11-C12 111°	0.09
4	C1-C2-C4-C5 72°; C2-C4-C5-C6 100°; C5-C6-C7-C8 178°; C7-C8-C9-C10 179°; C9-C10-S11-C12 112°	0.77
5	C1-C2-C4-C5 68°; C2-C4-C5-C6 105°; C5-C6-C7-C8 180°; C7-C8-C9-C10 179°; C9-C10-S11-C12 -113°	0.80